Relaxed molecules: computed positions (Å); atoms in no particular order

Positions:
C1 -0.14 1.20 -0.75
N2 0.01 -0.03 0.00
O3 -0.68 0.79 1.98
H4 0.66 -0.88 -1.73
O5 -0.12 -1.29 1.82
F6 -0.42 -2.18 -0.68
O7 0.14 1.19 -1.91
O8 -0.57 2.24 -0.08
F9 1.62 -1.65 -0.16
N10 -0.28 -0.19 1.36
H11 -0.72 1.99 0.85
C12 0.49 -1.20 -0.71

SMILES: O=C(O)N(C(F)F)[N+](=O)[O-]

Positions:
B1 -0.43 -1.27 1.36
O2 -0.32 -2.57 1.76
C3 0.88 0.80 -1.76
H4 1.32 0.71 0.33
H5 0.04 0.63 -2.44
C6 -0.01 -0.91 -0.13
C7 0.46 0.53 -0.32
H8 -0.27 2.41 0.09
O9 -0.90 -0.33 2.22
N10 -0.59 1.45 0.14
H11 1.22 1.83 -1.89
H12 -0.63 -2.67 2.67
H13 0.76 -1.60 -0.48
H14 -0.87 -1.08 -0.78
H15 -0.93 0.52 1.76
H16 1.69 0.14 -2.06
H17 -1.40 1.38 -0.47

SMILES: C[C@@H](N)CB(O)O

Positions:
C1 -0.67 -3.34 -0.94
H2 -2.30 -2.12 -0.10
H3 0.71 2.72 -1.09
C4 0.77 1.85 -0.42
H5 1.17 1.04 -1.03
C6 -1.20 0.33 0.05
H7 0.62 1.56 2.34
H8 0.40 -0.88 -0.81
H9 -1.15 2.36 0.49
H10 -0.73 -4.13 -0.19
C11 -0.62 -0.91 -0.44
Cl12 -1.56 -3.96 -2.37
C13 1.75 2.17 0.67
H14 2.31 2.23 2.70
H15 2.70 2.58 0.34
C16 1.55 1.98 1.97
C17 -0.60 1.53 0.07
H18 -2.21 0.25 0.44
H19 0.36 -3.19 -1.24
C20 -1.28 -2.07 -0.45

SMILES: C=CC/C=C\C=C\CCl